## Interaction energies, computed (gas phase, molecules kept rigid in the shapes that they have in contact, zero with the same shapes far apart, from a machine-learned potential, ±0.004 eV)

### C=C(C)C#CC and phenol, Oc1ccccc1, C···H

| distance (Å) | energy (eV) |
| --- | --- |
| 1.85 | -0.155 |
| 2.05 | -0.269 |
| 2.25 | -0.295 |
| 2.45 | -0.280 |
| 2.65 | -0.249 |
| 2.95 | -0.194 |
| 3.25 | -0.147 |
| 3.75 | -0.089 |
| 4.25 | -0.054 |
| 5.25 | -0.021 |
| 6.25 | -0.010 |
| 8.25 | -0.003 |

### O=[N+]([O-])/C=N/O and hydrogen fluoride, F, N···H

| distance (Å) | energy (eV) |
| --- | --- |
| 1.51 | -0.055 |
| 1.71 | -0.315 |
| 1.91 | -0.370 |
| 2.11 | -0.343 |
| 2.31 | -0.290 |
| 2.61 | -0.210 |
| 2.91 | -0.147 |
| 3.41 | -0.083 |
| 3.91 | -0.050 |
| 4.91 | -0.022 |
| 5.91 | -0.011 |
| 7.91 | -0.005 |

### chlorobenzene, Clc1ccccc1 and uracil, O=c1cc[nH]c(=O)[nH]1, Cl···C

| distance (Å) | energy (eV) |
| --- | --- |
| 3.05 | -0.152 |
| 3.25 | -0.289 |
| 3.45 | -0.321 |
| 3.65 | -0.305 |
| 3.85 | -0.270 |
| 4.15 | -0.211 |
| 4.45 | -0.162 |
| 4.95 | -0.102 |
| 5.45 | -0.065 |
| 6.45 | -0.033 |
| 7.45 | -0.018 |
| 9.45 | -0.007 |

### dimethylamine, CNC and dimethyl sulfide, CSC, H···S

| distance (Å) | energy (eV) |
| --- | --- |
| 2.22 | -0.087 |
| 2.42 | -0.182 |
| 2.62 | -0.203 |
| 2.82 | -0.191 |
| 3.02 | -0.166 |
| 3.32 | -0.126 |
| 3.62 | -0.093 |
| 4.12 | -0.055 |
| 4.62 | -0.034 |
| 5.62 | -0.015 |
| 6.62 | -0.007 |
| 8.62 | -0.002 |

### FC[C@@H]1CS1 and methanethiol, CS, S···S

| distance (Å) | energy (eV) |
| --- | --- |
| 3.26 | -0.102 |
| 3.46 | -0.156 |
| 3.66 | -0.168 |
| 3.86 | -0.160 |
| 4.06 | -0.142 |
| 4.36 | -0.111 |
| 4.66 | -0.084 |
| 5.16 | -0.051 |
| 5.66 | -0.032 |
| 6.66 | -0.013 |
| 7.66 | -0.007 |
| 9.66 | -0.002 |

### C=CBCN and hydrogen fluoride, F, N···H

| distance (Å) | energy (eV) |
| --- | --- |
| 1.24 | -0.145 |
| 1.44 | -0.589 |
| 1.64 | -0.681 |
| 1.84 | -0.636 |
| 2.04 | -0.546 |
| 2.34 | -0.407 |
| 2.64 | -0.295 |
| 3.14 | -0.174 |
| 3.64 | -0.107 |
| 4.64 | -0.047 |
| 5.64 | -0.024 |
| 7.64 | -0.009 |